## Proton affinities, computed (gas phase, 298.15 K, from a machine-learned potential, ±2 kJ/mol)

### NCC1CCCCCN1

ion formed: atom | proton affinity (kJ/mol)
- NCC1CCCCC[NH2+]1: N | 1001.3
- [NH3+]CC1CCCCCN1: N | 972.5

### NCC1CCCCNO1

- NCC1CCCC[NH2+]O1: N | 959.8
- [NH3+]CC1CCCCNO1: N | 944.6

### NCC1CCCN1

- NCC1CCC[NH2+]1: N | 990.2
- [NH3+]CC1CCCN1: N | 961.4

### NCC1CCCNC1

- NCC1CCC[NH2+]C1: N | 995.6
- [NH3+]CC1CCCNC1: N | 978.3

### NCC1CCCOCC1

- [NH3+]CC1CCCOCC1: N | 963.7

### NCC1CCNC(Cl)CC1

- [NH3+]CC1CCNC(Cl)CC1: N | 952.5
- NCC1CC[NH2+]C(Cl)CC1: N | 918.8